# Geometry, computed (gas phase, Å, at the energy minimum)

## C[C@@H](c1ccc(C(F)(F)F)nc1)[C@]1(NO)CCN[C@@H](CCO)C1, C15H22F3N3O2

Rotational constants (GHz): 0.483, 0.112, 0.102

45
C15H22F3N3O2
C -0.286 1.133 2.377
C 0.150 0.477 1.059
C 1.558 -0.049 1.206
C 1.902 -1.080 2.078
C 3.229 -1.478 2.173
C 4.166 -0.821 1.391
C 5.629 -1.187 1.440
F 6.081 -1.570 0.245
F 5.851 -2.196 2.293
F 6.378 -0.158 1.839
N 3.873 0.171 0.554
C 2.595 0.536 0.477
C -0.872 -0.561 0.510
N -1.187 -1.460 1.640
O -2.196 -2.404 1.237
C -0.282 -1.395 -0.627
C -0.090 -0.570 -1.890
N -1.373 -0.025 -2.310
C -1.924 0.897 -1.327
C -3.243 1.479 -1.816
C -3.124 2.436 -2.990
O -2.660 1.820 -4.188
C -2.132 0.145 -0.014
H 0.388 1.954 2.615
H -1.295 1.539 2.316
H -0.242 0.429 3.207
H 0.198 1.270 0.311
H 1.136 -1.575 2.657
H 3.529 -2.275 2.836
H 2.377 1.347 -0.209
H -1.681 -0.909 2.334
H -1.755 -3.246 1.365
H -0.987 -2.194 -0.855
H 0.659 -1.849 -0.315
H 0.291 -1.208 -2.686
H 0.662 0.216 -1.719
H -1.287 0.452 -3.198
H -1.237 1.745 -1.149
H -3.915 0.655 -2.073
H -3.709 2.027 -0.992
H -4.085 2.925 -3.167
H -2.395 3.214 -2.767
H -3.283 1.130 -4.425
H -2.520 0.835 0.740
H -2.890 -0.622 -0.183

## C[C@@H](c1ccc(C(F)(F)F)nc1)[C@]1(NO)CCN[C@H](CCO)C1, C15H22F3N3O2

Rotational constants (GHz): 0.663, 0.103, 0.100

45
C15H22F3N3O2
C 1.276 -1.377 1.691
C 0.029 -0.793 1.020
C -0.801 -0.014 2.010
C -0.253 0.958 2.844
C -1.077 1.647 3.728
C -2.426 1.330 3.741
C -3.391 2.033 4.664
F -4.348 2.663 3.981
F -2.767 2.950 5.415
F -3.988 1.178 5.494
N -2.981 0.402 2.964
C -2.175 -0.246 2.127
C 0.285 0.026 -0.288
N 0.787 1.390 -0.084
O 2.019 1.366 0.660
C -1.053 0.217 -1.020
C -0.883 0.780 -2.420
N 0.008 -0.087 -3.189
C 1.351 -0.131 -2.597
C 2.292 -0.922 -3.504
C 1.968 -2.403 -3.637
O 0.678 -2.646 -4.166
C 1.246 -0.734 -1.202
H 1.976 -0.605 1.995
H 0.977 -1.944 2.572
H 1.797 -2.058 1.021
H -0.582 -1.641 0.697
H 0.805 1.178 2.804
H -0.683 2.405 4.387
H -2.646 -1.001 1.508
H 0.142 1.867 0.540
H 2.606 1.885 0.106
H -1.543 -0.757 -1.091
H -1.709 0.869 -0.438
H -0.495 1.803 -2.360
H -1.851 0.811 -2.921
H 0.082 0.269 -4.135
H 1.751 0.887 -2.494
H 2.284 -0.467 -4.499
H 3.310 -0.824 -3.118
H 2.681 -2.868 -4.318
H 2.085 -2.898 -2.667
H 0.093 -1.972 -3.788
H 0.885 -1.762 -1.281
H 2.237 -0.764 -0.750

## O/N=C(/Br)CCc1ccccc1, C9H10BrNO

Rotational constants (GHz): 1.284, 0.390, 0.375

22
C9H10BrNO
O -1.362 0.380 -2.199
N -1.026 1.687 -1.814
C 0.218 1.787 -1.571
Br 0.766 3.510 -1.018
C 1.277 0.737 -1.629
C 1.735 0.304 -0.226
C 0.616 -0.310 0.569
C 0.306 -1.662 0.426
C -0.760 -2.225 1.116
C -1.536 -1.437 1.961
C -1.236 -0.088 2.112
C -0.166 0.470 1.420
H -2.310 0.454 -2.328
H 2.127 1.135 -2.184
H 0.873 -0.117 -2.169
H 2.140 1.168 0.301
H 2.546 -0.415 -0.346
H 0.907 -2.279 -0.231
H -0.984 -3.276 0.999
H -2.364 -1.873 2.501
H -1.831 0.530 2.769
H 0.064 1.521 1.540

## C=CCC(=O)NCC(N)=O, C6H10N2O2

Rotational constants (GHz): 2.364, 0.731, 0.627

20
C6H10N2O2
C -0.991 1.555 -2.604
C 0.103 1.706 -1.858
C 0.081 1.895 -0.373
C 0.561 0.701 0.436
O 0.994 0.831 1.575
N 0.444 -0.503 -0.161
C 0.828 -1.733 0.504
C -0.252 -2.258 1.448
N -0.455 -1.485 2.538
O -0.857 -3.288 1.217
H -1.979 1.581 -2.161
H -0.929 1.412 -3.673
H 1.078 1.677 -2.331
H -0.934 2.110 -0.035
H 0.706 2.733 -0.068
H 0.015 -0.546 -1.069
H 1.745 -1.546 1.062
H 1.002 -2.498 -0.245
H -1.195 -1.734 3.167
H 0.035 -0.607 2.629

## N[C@@H](NS(=O)(=O)c1nnn[nH]1)[C@@H]1CC(F)(F)CS1, C6H10F2N6O2S2

Rotational constants (GHz): 0.627, 0.216, 0.203

28
C6H10F2N6O2S2
N 0.321 1.943 -1.102
C 0.400 0.740 -0.305
N 1.111 -0.254 -1.126
S 0.452 -1.640 -1.572
O -0.087 -2.304 -0.434
O 1.351 -2.283 -2.462
C -0.976 -1.188 -2.518
N -1.232 -0.014 -3.044
N -2.431 -0.155 -3.679
N -2.883 -1.353 -3.548
N -1.980 -2.021 -2.814
C 1.225 0.988 0.962
C 1.226 -0.197 1.921
C 0.053 -0.016 2.856
F 0.120 -0.867 3.912
F -1.111 -0.311 2.205
C 0.010 1.422 3.327
S 0.581 2.415 1.920
H -0.287 1.779 -1.897
H -0.082 2.690 -0.551
H -0.566 0.307 -0.027
H 1.707 0.155 -1.835
H -2.123 -2.982 -2.549
H 2.235 1.242 0.644
H 2.131 -0.188 2.528
H 1.153 -1.152 1.405
H -1.001 1.701 3.611
H 0.682 1.543 4.172

## COc1cccnc1CF, C7H8FNO

Rotational constants (GHz): 1.589, 1.425, 0.795

18
C7H8FNO
C -0.380 -1.964 1.674
O 0.501 -1.216 0.856
C -0.041 -0.200 0.144
C -1.386 0.142 0.141
C -1.788 1.210 -0.656
C -0.845 1.883 -1.414
N 0.452 1.556 -1.414
C 0.849 0.542 -0.652
C 2.309 0.210 -0.659
F 2.898 0.633 0.529
H -0.843 -1.329 2.430
H -1.156 -2.446 1.077
H 0.230 -2.719 2.156
H -2.108 -0.400 0.731
H -2.825 1.509 -0.685
H -1.129 2.715 -2.044
H 2.473 -0.863 -0.733
H 2.787 0.736 -1.480